# Bond strengths (computed, isolated molecules, 298.15 K, ±0.02 eV)

## CC(=O)CC(O)CF

bond: radicals formed | bond dissociation enthalpy (eV)
C-C: [CH2]C(C)=O + O[CH]CF | 3.565
C-C: acetyl radical, C[C]=O + [CH2]C(O)CF | 3.692
C-C: methyl radical, [CH3] + O=[C]CC(O)CF | 3.720
C-C: CC(=O)C[CH]O + [CH2]F | 3.800
C-H: CC(=O)C[C](O)CF + hydrogen atom, [H] | 4.003
C-H: CC(=O)[CH]C(O)CF + hydrogen atom, [H] | 4.081
C-H: [CH2]C(=O)CC(O)CF + hydrogen atom, [H] | 4.153
C-O: CC(=O)C[CH]CF + hydroxyl radical, [OH] | 4.228
C-H: CC(=O)CC(O)[CH]F + hydrogen atom, [H] | 4.358
O-H: CC(=O)CC([O])CF + hydrogen atom, [H] | 4.695
C-F: [CH2]C(O)CC(C)=O + fluorine atom, [F] | 4.890

## CC(=O)CC(O)CS

C-S: [CH2]C(O)CC(C)=O + sulfanyl radical, [SH] | 3.321
C-C: CC(=O)C[CH]O + [CH2]S | 3.521
C-C: [CH2]C(C)=O + O[CH]CS | 3.558
C-C: acetyl radical, C[C]=O + [CH2]C(O)CS | 3.728
C-C: methyl radical, [CH3] + O=[C]CC(O)CS | 3.748
S-H: CC(=O)CC(O)C[S] + hydrogen atom, [H] | 3.790
C-H: CC(=O)C[C](O)CS + hydrogen atom, [H] | 3.979
C-H: CC(=O)[CH]C(O)CS + hydrogen atom, [H] | 4.075
C-H: CC(=O)CC(O)[CH]S + hydrogen atom, [H] | 4.098
C-H: [CH2]C(=O)CC(O)CS + hydrogen atom, [H] | 4.181
C-O: CC(=O)C[CH]CS + hydroxyl radical, [OH] | 4.248
O-H: CC(=O)CC([O])CS + hydrogen atom, [H] | 4.719

## CC(=O)CC(O)S(C)(=O)=O

C-S: CC(=O)C[CH]O + C[S](=O)=O | 2.977
C-S: CC(=O)CC(O)[S](=O)=O + methyl radical, [CH3] | 3.092
C-C: [CH2]C(C)=O + CS(=O)(=O)[CH]O | 3.573
C-C: acetyl radical, C[C]=O + [CH2]C(O)S(C)(=O)=O | 3.690
C-C: methyl radical, [CH3] + CS(=O)(=O)C(O)C[C]=O | 3.856
C-H: CC(=O)C[C](O)S(C)(=O)=O + hydrogen atom, [H] | 4.082
C-H: CC(=O)[CH]C(O)S(C)(=O)=O + hydrogen atom, [H] | 4.085
C-H: [CH2]C(=O)CC(O)S(C)(=O)=O + hydrogen atom, [H] | 4.199
C-O: CC(=O)C[CH]S(C)(=O)=O + hydroxyl radical, [OH] | 4.239
C-H: [CH2]S(=O)(=O)C(O)CC(C)=O + hydrogen atom, [H] | 4.541
O-H: CC(=O)CC([O])S(C)(=O)=O + hydrogen atom, [H] | 4.790